Distorted molecules: calculated positions (Å) and forces (kJ/mol/Å, ±0.9); atoms in the order of the SMILES, hydrogens last

# CC(=O)NC(=O)CC(=O)N(C)C

Energy above the relaxed shape: 469.0 kJ/mol

atom x y z Fx Fy Fz
C1 0.098 -1.374 3.401 -326.7 262.4 651.6
C2 -0.941 -0.423 2.897 -118.0 412.3 -15.5
O3 -2.068 -0.057 3.337 308.9 -204.5 -81.9
N4 -0.404 0.361 1.843 -115.1 262.6 -326.5
C5 0.870 0.180 1.047 -335.2 115.6 305.7
O6 1.707 -0.609 1.404 6.0 40.6 -133.1
C7 0.882 1.308 -0.010 435.9 -632.9 -260.6
C8 -0.241 1.175 -0.989 634.5 -237.5 114.5
O9 -1.144 1.774 -0.659 -863.2 490.4 156.6
N10 -0.132 0.413 -2.040 24.9 -268.9 -224.5
C11 0.957 -0.563 -2.277 -336.0 175.3 -318.8
C12 -1.302 0.205 -2.873 92.3 508.6 -417.1
H13 1.018 -1.002 3.813 31.9 58.0 -74.7
H14 0.141 -2.067 2.744 112.6 -462.4 -407.8
H15 -0.413 -1.785 4.324 46.2 -5.4 -90.0
H16 -1.137 1.273 1.333 259.1 -376.0 202.7
H17 1.850 0.919 -0.544 -102.7 176.4 90.8
H18 0.943 2.211 0.439 14.4 267.2 107.6
H19 0.547 -1.475 -2.585 -102.9 -133.2 -23.3
H20 1.589 -0.322 -3.083 83.4 95.0 -84.6
H21 1.452 -0.745 -1.469 299.6 -85.6 463.5
H22 -0.879 0.233 -3.966 -45.1 -26.2 154.7
H23 -1.765 -0.748 -2.871 -102.9 -48.7 98.4
H24 -1.904 1.348 -3.008 98.3 -383.3 112.2

# C=CC1C=CCC=C1

Energy above the relaxed shape: 134.1 kJ/mol

atom x y z Fx Fy Fz
C1 -0.271 3.020 -0.397 90.6 44.4 -87.3
C2 0.239 1.808 -0.489 -309.2 -147.6 216.0
C3 -0.460 0.551 0.144 37.7 259.9 296.4
C4 0.447 -0.064 1.221 -129.1 607.2 168.7
C5 0.861 -1.262 1.195 274.9 -416.9 187.1
C6 0.558 -2.283 0.180 -171.6 -73.3 -146.9
C7 -0.412 -1.709 -0.850 124.7 -186.8 -45.7
C8 -0.744 -0.453 -0.823 -437.7 197.8 -406.1
H9 0.212 3.866 -0.853 25.0 16.2 -5.6
H10 -1.199 3.227 0.043 -109.2 0.6 66.5
H11 1.120 1.540 -0.911 257.5 -23.2 -141.6
H12 -1.425 0.951 0.705 158.7 -80.3 -122.2
H13 0.731 0.654 2.149 -62.1 -166.6 -227.0
H14 1.515 -1.584 2.053 -64.9 17.1 -92.0
H15 -0.003 -3.160 0.564 61.9 32.5 38.9
H16 1.419 -2.700 -0.355 10.3 20.3 31.2
H17 -0.759 -2.342 -1.686 25.6 28.1 67.1
H18 -1.550 -0.029 -1.682 216.7 -129.4 202.4

# OCC[C@@H]1CC[C@@H](c2cccs2)CC1

Energy above the relaxed shape: 48.0 kJ/mol

atom x y z Fx Fy Fz
O1 -1.489 0.959 -4.041 216.4 -148.9 150.4
C2 -0.261 1.682 -3.732 -217.9 0.1 54.3
C3 0.673 0.786 -3.023 103.2 -128.4 103.0
C4 0.136 0.176 -1.698 -73.4 114.1 -9.0
C5 -0.219 1.266 -0.674 115.2 112.2 -7.7
C6 -0.680 0.696 0.659 74.6 94.1 -22.8
C7 0.345 -0.263 1.197 84.3 41.6 240.8
C8 -0.054 -0.805 2.567 -13.4 16.3 -46.0
C9 0.561 -0.630 3.783 -77.7 -59.6 -36.2
C10 -0.132 -1.323 4.833 101.4 79.0 76.6
C11 -1.238 -1.966 4.417 -104.3 -54.1 -24.7
S12 -1.497 -1.768 2.704 49.3 2.7 81.2
C13 0.643 -1.356 0.240 46.9 -123.8 -80.1
C14 1.105 -0.791 -1.086 229.2 12.4 -106.0
H15 -2.086 1.484 -4.500 -125.0 154.5 -112.3
H16 -0.533 2.555 -3.124 24.3 -10.6 -11.9
H17 0.171 1.996 -4.633 66.5 64.1 -129.7
H18 1.624 1.336 -2.807 -67.1 -27.6 -11.6
H19 0.959 -0.070 -3.668 -16.9 45.3 10.5
H20 -0.804 -0.337 -1.906 -2.0 -19.6 -23.6
H21 -0.970 1.971 -1.054 8.5 -27.3 -4.3
H22 0.720 1.892 -0.512 -91.0 -60.8 -6.6
H23 -1.600 0.193 0.500 -98.2 -62.6 -3.9
H24 -0.865 1.492 1.385 0.8 -1.8 -8.1
H25 1.312 0.271 1.442 -84.2 -21.7 -55.6
H26 1.453 -0.050 3.917 20.3 10.2 1.2
H27 0.198 -1.269 5.882 -26.6 -18.2 -63.0
H28 -1.946 -2.528 5.034 33.7 25.0 -41.6
H29 1.415 -2.025 0.675 -45.9 24.0 -30.6
H30 -0.255 -1.963 0.027 20.5 13.0 32.6
H31 2.115 -0.228 -0.969 -135.8 -82.3 4.0
H32 1.319 -1.583 -1.853 -15.5 38.7 80.7

# CC(C)N(C#N)C(=O)O

Energy above the relaxed shape: 96.7 kJ/mol

atom x y z Fx Fy Fz
C1 -0.424 -0.001 -1.899 383.1 354.5 -31.7
C2 0.379 0.337 -0.616 -294.6 248.3 142.7
C3 1.661 -0.306 -0.439 106.1 -46.5 -191.1
N4 -0.459 -0.082 0.556 -58.5 264.4 211.0
C5 -0.943 -1.283 0.608 -18.4 -39.1 -43.2
N6 -1.356 -2.345 0.486 -62.8 -184.0 1.1
C7 -0.679 0.776 1.729 239.9 -71.4 -347.5
O8 -0.138 1.847 1.755 -60.5 27.7 68.8
O9 -1.359 0.143 2.637 -70.7 145.2 295.0
H10 -1.311 0.561 -1.906 -127.0 23.6 -0.9
H11 -0.497 -1.012 -1.962 -64.0 -272.1 -48.3
H12 0.237 0.419 -2.756 -111.8 -90.3 109.5
H13 0.418 1.471 -0.415 15.2 -158.4 -69.3
H14 2.189 0.021 0.421 19.3 -11.3 97.5
H15 2.228 0.062 -1.282 66.9 -33.1 -35.6
H16 1.513 -1.382 -0.550 47.2 -1.2 34.1
H17 -1.367 0.771 3.454 -9.5 -156.2 -192.4

# CC(=O)C[C@H](N)NC(C)=O

Energy above the relaxed shape: 111.4 kJ/mol

atom x y z Fx Fy Fz
C1 -1.872 2.601 1.427 -115.2 -173.9 -511.9
C2 -0.916 1.416 0.959 -499.3 244.8 -146.4
O3 -0.026 1.136 1.639 428.9 -143.7 256.1
C4 -1.352 0.646 -0.287 244.6 193.2 -118.8
C5 -0.631 -0.653 -0.440 93.4 -12.3 307.9
N6 -1.020 -1.533 0.660 -7.6 124.9 278.0
N7 0.791 -0.471 -0.526 174.1 20.2 -58.2
C8 1.545 -1.456 -1.188 -8.1 136.7 230.7
C9 3.050 -1.254 -1.094 -128.9 36.8 171.3
O10 1.029 -2.420 -1.692 -28.9 -50.5 -75.2
H11 -2.802 2.132 1.738 -1.8 -0.3 35.2
H12 -2.192 3.147 0.419 72.0 -61.2 215.0
H13 -1.455 3.216 2.136 95.9 125.9 141.3
H14 -1.127 1.311 -1.191 -34.0 -71.6 111.9
H15 -2.375 0.524 -0.229 -210.7 -37.6 0.7
H16 -0.871 -1.185 -1.278 -94.1 -96.6 -230.0
H17 -0.706 -2.465 0.540 37.8 -77.4 -42.4
H18 -0.644 -1.228 1.638 -76.1 -42.5 -254.5
H19 1.260 0.157 0.151 -58.5 -80.9 -80.2
H20 3.303 -0.959 -2.055 97.5 82.1 -167.2
H21 3.318 -0.485 -0.316 -10.3 -83.3 -91.2
H22 3.495 -2.212 -0.915 28.9 -32.8 27.8

# CO[C@@H]1CC[C@H](C(=O)O)CC1

Energy above the relaxed shape: 153.9 kJ/mol

atom x y z Fx Fy Fz
C1 -2.760 1.796 0.144 2.8 0.3 3.2
O2 -2.254 0.483 0.218 -1.6 -0.3 -0.6
C3 -1.025 0.402 0.924 3.5 -2.1 -0.7
C4 0.095 1.175 0.213 -1.2 -0.9 0.0
C5 1.451 0.532 0.478 -7.2 -4.1 19.6
C6 1.521 -0.875 -0.126 -41.8 122.8 83.5
C7 2.074 -0.848 -1.526 -125.0 107.3 328.5
O8 2.267 0.130 -2.201 35.8 -92.7 -86.8
O9 2.222 -2.127 -1.712 293.2 -34.6 -793.7
C10 0.129 -1.548 -0.156 -0.1 5.6 10.0
C11 -0.688 -1.083 1.038 -6.0 -0.1 -3.1
H12 -3.744 1.734 -0.310 -2.5 0.0 -0.6
H13 -2.852 2.235 1.144 -0.2 -0.4 -2.1
H14 -2.129 2.445 -0.467 0.2 0.7 0.0
H15 -1.176 0.819 1.928 -0.4 1.2 1.3
H16 0.101 2.219 0.523 -0.4 1.8 -0.4
H17 -0.103 1.161 -0.862 -0.6 0.1 0.0
H18 1.618 0.468 1.554 -0.5 5.4 3.0
H19 2.248 1.147 0.064 0.7 -0.3 -0.4
H20 2.191 -1.502 0.465 -2.6 8.8 1.5
H21 2.630 -1.993 -2.892 -145.8 -122.2 436.0
H22 -0.399 -1.273 -1.072 -1.3 0.3 -1.9
H23 0.243 -2.630 -0.170 -1.5 2.2 1.8
H24 -0.128 -1.264 1.957 1.2 0.0 1.4
H25 -1.625 -1.634 1.114 1.2 1.4 0.5